Bonds broken and formed (computed, gas phase, 298.15 K, bond dissociation enthalpies in kcal/mol, ±0.5 kcal/mol)

C=C(C(=O)OC)C1CO1 + [H][H] -> C=C(C(=O)O)C1CO1 + C: ΔH -22.6 kcal/mol
  broken: O-C in C=C(C(=O)OC)C1CO1 88.2, H-H in [H][H] 104.1
  formed: O-H in C=C(C(=O)O)C1CO1 110.2, C-H in C 104.7